Computed conformers (isolated molecules, atoms numbered as in the SMILES, hydrogens last, ±0.004 eV)

C#CCCNOC(C)=O

conformer: shape, ΔE (eV)
1: C2-C3-C4-N5 -179°; C3-C4-N5-O6 -73°; C4-N5-O6-C7 -98°; N5-O6-C7-C8 179°; hydrogen bond N5-H···O9 2.04 Å, 0.000
2: C2-C3-C4-N5 64°; C3-C4-N5-O6 -179°; C4-N5-O6-C7 98°; N5-O6-C7-C8 -178°; hydrogen bond N5-H···O9 2.05 Å, 0.013
3: C2-C3-C4-N5 179°; C3-C4-N5-O6 61°; C4-N5-O6-C7 -112°; N5-O6-C7-C8 -178°; hydrogen bond N5-H···O9 2.01 Å, 0.018
4: C2-C3-C4-N5 178°; C3-C4-N5-O6 178°; C4-N5-O6-C7 -94°; N5-O6-C7-C8 178°; hydrogen bond N5-H···O9 2.05 Å, 0.033
5: C2-C3-C4-N5 79°; C3-C4-N5-O6 -64°; C4-N5-O6-C7 106°; N5-O6-C7-C8 179°; hydrogen bond N5-H···O9 2.03 Å, 0.037

C=C(C)CNOC(C)=O

1: C1-C2-C4-N5 -106°; C2-C4-N5-O6 62°; C4-N5-O6-C7 -105°; N5-O6-C7-C8 177°; hydrogen bond N5-H···O9 2.03 Å, 0.000
2: C1-C2-C4-N5 -130°; C2-C4-N5-O6 68°; C4-N5-O6-C7 91°; N5-O6-C7-C8 -178°; hydrogen bond N5-H···O9 2.09 Å, 0.024
3: C1-C2-C4-N5 112°; C2-C4-N5-O6 178°; C4-N5-O6-C7 92°; N5-O6-C7-C8 -178°; hydrogen bond N5-H···O9 2.08 Å, 0.035
4: C1-C2-C4-N5 14°; C2-C4-N5-O6 66°; C4-N5-O6-C7 -132°; N5-O6-C7-C8 -177°; hydrogen bond N5-H···O9 2.04 Å, 0.060
5: C1-C2-C4-N5 4°; C2-C4-N5-O6 76°; C4-N5-O6-C7 98°; N5-O6-C7-C8 -180°; hydrogen bond N5-H···O9 2.04 Å, 0.061

C=CCCNOC(C)=O

1: C1-C2-C3-C4 -117°; C2-C3-C4-N5 66°; C3-C4-N5-O6 -175°; C4-N5-O6-C7 92°; N5-O6-C7-C8 -178°; hydrogen bond N5-H···O9 2.09 Å, 0.000
2: C1-C2-C3-C4 -112°; C2-C3-C4-N5 -64°; C3-C4-N5-O6 -61°; C4-N5-O6-C7 117°; N5-O6-C7-C8 178°; hydrogen bond N5-H···O9 2.02 Å, 0.022
3: C1-C2-C3-C4 -118°; C2-C3-C4-N5 -174°; C3-C4-N5-O6 -72°; C4-N5-O6-C7 -98°; N5-O6-C7-C8 180°; hydrogen bond N5-H···O9 2.04 Å, 0.022
4: C1-C2-C3-C4 -122°; C2-C3-C4-N5 -63°; C3-C4-N5-O6 -73°; C4-N5-O6-C7 -97°; N5-O6-C7-C8 180°; hydrogen bond N5-H···O9 2.05 Å, 0.023
5: C1-C2-C3-C4 -117°; C2-C3-C4-N5 -179°; C3-C4-N5-O6 61°; C4-N5-O6-C7 -113°; N5-O6-C7-C8 -178°; hydrogen bond N5-H···O9 2.01 Å, 0.030

C=CCNOC(C)=O

1: C1-C2-C3-N4 -116°; C2-C3-N4-O5 59°; C3-N4-O5-C6 -103°; N4-O5-C6-C7 178°; hydrogen bond N4-H···O8 2.03 Å, 0.000
2: C1-C2-C3-N4 -118°; C2-C3-N4-O5 -179°; C3-N4-O5-C6 -93°; N4-O5-C6-C7 178°; hydrogen bond N4-H···O8 2.08 Å, 0.020
3: C1-C2-C3-N4 -11°; C2-C3-N4-O5 -67°; C3-N4-O5-C6 131°; N4-O5-C6-C7 176°; hydrogen bond N4-H···O8 2.04 Å, 0.049
4: C1-C2-C3-N4 -119°; C2-C3-N4-O5 -64°; C3-N4-O5-C6 120°; N4-O5-C6-C7 177°; hydrogen bond N4-H···O8 2.01 Å, 0.050
5: C1-C2-C3-N4 9°; C2-C3-N4-O5 179°; C3-N4-O5-C6 -96°; N4-O5-C6-C7 179°; hydrogen bond N4-H···O8 2.06 Å, 0.059

CC(=O)CCNOC(C)=O

1: C1-C2-C4-C5 -159°; C2-C4-C5-N6 79°; C4-C5-N6-O7 -79°; C5-N6-O7-C8 95°; N6-O7-C8-C9 -177°; hydrogen bond N6-H···O10 2.11 Å, 0.000
2: C1-C2-C4-C5 -176°; C2-C4-C5-N6 66°; C4-C5-N6-O7 172°; C5-N6-O7-C8 125°; N6-O7-C8-C9 174°; hydrogen bond N6-H···O10 2.02 Å, 0.012
3: C1-C2-C4-C5 -174°; C2-C4-C5-N6 67°; C4-C5-N6-O7 174°; C5-N6-O7-C8 130°; N6-O7-C8-C9 177°; hydrogen bond N6-H···O10 2.04 Å, 0.019
4: C1-C2-C4-C5 -180°; C2-C4-C5-N6 -176°; C4-C5-N6-O7 -177°; C5-N6-O7-C8 95°; N6-O7-C8-C9 -178°; hydrogen bond N6-H···O10 2.05 Å, 0.031
5: C1-C2-C4-C5 42°; C2-C4-C5-N6 55°; C4-C5-N6-O7 69°; C5-N6-O7-C8 97°; N6-O7-C8-C9 -179°; hydrogen bond N6-H···O10 2.04 Å, 0.062

CC(=O)OCNOC(C)=O

1: C1-C2-O4-C5 173°; C2-O4-C5-N6 -74°; O4-C5-N6-O7 -62°; C5-N6-O7-C8 100°; N6-O7-C8-C9 179°, 0.000
2: C1-C2-O4-C5 180°; C2-O4-C5-N6 177°; O4-C5-N6-O7 63°; C5-N6-O7-C8 -115°; N6-O7-C8-C9 179°; hydrogen bond N6-H···O10 2.00 Å, 0.104
3: C1-C2-O4-C5 -179°; C2-O4-C5-N6 -69°; O4-C5-N6-O7 -54°; C5-N6-O7-C8 -85°; N6-O7-C8-C9 -177°, 0.133
4: C1-C2-O4-C5 -179°; C2-O4-C5-N6 -178°; O4-C5-N6-O7 -79°; C5-N6-O7-C8 -103°; N6-O7-C8-C9 -179°; hydrogen bond N6-H···O10 2.02 Å, 0.206
5: C1-C2-O4-C5 179°; C2-O4-C5-N6 -68°; O4-C5-N6-O7 -55°; C5-N6-O7-C8 -123°; N6-O7-C8-C9 0°; hydrogen bond N6-H···O3 2.29 Å, 0.230